Reaction energies, calculated (gas phase, 298.15 K, machine-learned potential, ±0.8 kcal/mol):

reaction,type,heat of reaction (kcal/mol),ΔG (kcal/mol),log10 K
CC(=O)c1cc2ccc(C=O)cc2o1 + OO (hydrogen peroxide) = CC(=O)c1cc2ccc(C(=O)O)cc2o1 + O (water),oxidation of the C(=O)-H group with hydrogen peroxide,-87.1,-85.7,62.8
CC(=O)c1cc2ccc(C=O)cc2o1 + CN (methylamine) = CN=C(C)c1cc2ccc(C=O)cc2o1 + O (water),imine formation with methylamine,-1.7,-0.7,0.5
CC(=O)c1cc2ccc(C=O)cc2o1 + [H][H] (hydrogen) = CC(O)c1cc2ccc(C=O)cc2o1,hydrogenation of the C=O bond,-13.6,-4.5,3.3
CC(=O)c1cc2ccc(C=O)cc2o1 + ClCl (chlorine) = CC(=O)c1cc2c(Cl)cc(C=O)cc2o1 + Cl (hydrogen chloride),chlorination of the aromatic ring,-28.5,-28.0,20.5
CC(=O)c1cc2ccc(Cl)cc2o1 + CN (methylamine) = CN=C(C)c1cc2ccc(Cl)cc2o1 + O (water),imine formation with methylamine,-1.1,-0.2,0.1
CC(=O)c1cc2ccc(Cl)cc2o1 + C (methane) = CC=O (acetaldehyde) + Cc1cc2ccc(Cl)cc2o1,exchange of groups with methane,7.5,5.4,-4.0
CC(=O)c1cc2ccc(Cl)cc2o1 + O[N+](=O)[O-] (nitric acid) = CC(=O)c1oc2cc(Cl)ccc2c1[N+](=O)[O-] + O (water),nitration of the aromatic ring with nitric acid,-19.7,-18.0,13.2
CC(=O)c1cc2ccc(Cl)cc2o1 + C#N (hydrogen cyanide) = CC(O)(C#N)c1cc2ccc(Cl)cc2o1,addition of hydrogen cyanide to the carbonyl group,-6.7,5.0,-3.6
CC(=O)c1cc2ccc(S(C)(=O)=O)cc2o1 + O[N+](=O)[O-] (nitric acid) = CC(=O)c1cc2cc([N+](=O)[O-])c(S(C)(=O)=O)cc2o1 + O (water),nitration of the aromatic ring with nitric acid,-22.2,-20.4,15.0
CC(=O)c1cc2ccc(S(C)(=O)=O)cc2o1 + CO (methanol) = COC(C)(O)c1cc2ccc(S(C)(=O)=O)cc2o1,addition of methanol to the carbonyl group,-7.9,5.6,-4.1
CC(=O)c1cc2ccc(S(C)(=O)=O)cc2o1 + ClCl (chlorine) = CS(=O)(=O)c1ccc2cc(C(=O)CCl)oc2c1 + Cl (hydrogen chloride),chlorination of a saturated carbon,-23.2,-22.1,16.2
CC(=O)c1cc2ccc(S(C)(=O)=O)cc2o1 + C#N (hydrogen cyanide) = CC(O)(C#N)c1cc2ccc(S(C)(=O)=O)cc2o1,addition of hydrogen cyanide to the carbonyl group,-6.9,4.8,-3.5
CC(=O)c1cc2ccccc2o1 + O[N+](=O)[O-] (nitric acid) = CC(=O)c1cc2cccc([N+](=O)[O-])c2o1 + O (water),nitration of the aromatic ring with nitric acid,-25.6,-24.2,17.7
CC(=O)c1cc2ccccc2o1 + C#N (hydrogen cyanide) = CC(O)(C#N)c1cc2ccccc2o1,addition of hydrogen cyanide to the carbonyl group,-6.9,4.7,-3.4
CC(=O)c1cc2ccccc2o1 + CN (methylamine) = CN=C(C)c1cc2ccccc2o1 + O (water),imine formation with methylamine,-0.9,0.1,-0.1
CC(=O)c1cc2ccccc2o1 + ClCl (chlorine) = CC(=O)c1cc2ccc(Cl)cc2o1 + Cl (hydrogen chloride),chlorination of the aromatic ring,-28.6,-28.2,20.7
CC(=O)c1ccc2cc(Br)oc2c1 + O (water) = CC(O)(O)c1ccc2cc(Br)oc2c1,hydration of the carbonyl group,-2.9,9.0,-6.6
CC(=O)c1ccc2cc(Br)oc2c1 + O[N+](=O)[O-] (nitric acid) = CC(=O)c1ccc2cc(Br)oc2c1[N+](=O)[O-] + O (water),nitration of the aromatic ring with nitric acid,-19.0,-17.5,12.9
CC(=O)c1ccc2cc(Br)oc2c1 + C#N (hydrogen cyanide) = CC(O)(C#N)c1ccc2cc(Br)oc2c1,addition of hydrogen cyanide to the carbonyl group,-7.4,4.1,-3.0
CC(=O)c1ccc2cc(Br)oc2c1 + O[N+](=O)[O-] (nitric acid) = CC(=O)c1cc([N+](=O)[O-])c2cc(Br)oc2c1 + O (water),nitration of the aromatic ring with nitric acid,-29.5,-28.0,20.5
CC(=O)c1ccc2cc(C#N)oc2c1 + NO (hydroxylamine) = CC(=NO)c1ccc2cc(C#N)oc2c1 + O (water),oxime formation,-10.4,-8.8,6.5
CC(=O)c1ccc2cc(C#N)oc2c1 + O (water) = CC(O)(O)c1ccc2cc(C#N)oc2c1,hydration of the carbonyl group,-3.5,8.3,-6.1
CC(=O)c1ccc2cc(C#N)oc2c1 + ClCl (chlorine) = CC(=O)c1ccc2c(Cl)c(C#N)oc2c1 + Cl (hydrogen chloride),chlorination of the aromatic ring,-25.2,-24.8,18.2
CC(=O)c1ccc2cc(C#N)oc2c1 + O (water) = CC(=O)c1ccc2cc(C(N)=O)oc2c1,addition of water to the C≡N bond,-23.1,-12.0,8.8